# Computed vibrations (gas phase, harmonic)

## C=C[C@H]1CCCCC[C@@H]1CCO, C11H20O

Vibrational wavenumbers, cm⁻¹: 45, 55, 88, 107, 146, 182, 233, 262, 274, 289, 309, 328, 347, 383, 436, 454, 509, 512, 585, 692, 774, 812, 827, 849, 873, 883, 926, 933, 944, 979, 988, 1018, 1025, 1043, 1071, 1088, 1099, 1110, 1120, 1141, 1158, 1194, 1217, 1231, 1252, 1259, 1280, 1302, 1316, 1326, 1333, 1346, 1365, 1374, 1381, 1395, 1396, 1398, 1406, 1410, 1427, 1463, 1484, 1489, 1490, 1493, 1502, 1510, 1522, 1688, 3003, 3008, 3014, 3016, 3018, 3022, 3025, 3028, 3034, 3056, 3060, 3063, 3066, 3074, 3075, 3097, 3127, 3138, 3228, 3836
Zero-point energy: 772.4 kJ/mol
Entropy at 298.15 K (vibrations below 60 cm^-1 counted as 60): 465.8 J/(mol K)
Rotational constants (GHz): 1.037, 0.745, 0.505

## C=C[C@H]1CCCCC[C@H]1NC(=O)Nc1ccco1, C14H20N2O2

Vibrational wavenumbers, cm⁻¹: 16, 24, 44, 50, 65, 83, 99, 143, 180, 194, 238, 261, 271, 284, 323, 357, 380, 404, 428, 434, 451, 464, 513, 538, 562, 608, 638, 669, 709, 735, 761, 776, 805, 819, 819, 851, 875, 878, 898, 904, 928, 950, 972, 986, 1000, 1025, 1030, 1032, 1044, 1052, 1097, 1102, 1102, 1131, 1150, 1176, 1198, 1210, 1224, 1236, 1244, 1280, 1286, 1291, 1305, 1322, 1332, 1354, 1364, 1366, 1380, 1395, 1397, 1402, 1409, 1414, 1461, 1488, 1490, 1494, 1494, 1503, 1510, 1559, 1569, 1656, 1690, 1760, 3009, 3014, 3016, 3023, 3024, 3030, 3062, 3064, 3070, 3076, 3090, 3093, 3134, 3153, 3236, 3255, 3267, 3298, 3611, 3642
Zero-point energy: 858.8 kJ/mol
Entropy at 298.15 K (vibrations below 60 cm^-1 counted as 60): 560.7 J/(mol K)
Rotational constants (GHz): 0.641, 0.253, 0.225